Reaction enthalpies from bond strengths (calculated, gas phase, 298.15 K, bond dissociation enthalpies in kJ/mol, from a machine-learned potential, ±1.8 kJ/mol):

[SiH3]CC=CCl + hydrogen chloride, Cl → [SiH3]C(Cl)C=CCl + hydrogen, [H][H]: ΔH 76.8 kJ/mol
  broken: C-H in [SiH3]CC=CCl 354.9, Cl-H in hydrogen chloride, Cl 431.1
  formed: C-Cl in [SiH3]C(Cl)C=CCl 273.8, H-H in hydrogen, [H][H] 435.4